**Calculated bond dissociation enthalpy by substituent (gas phase, 298.15 K, machine-learned potential, ±2 kJ/mol)**

| substituent | molecule | product | bond dissociation enthalpy (kJ/mol) |
| --- | --- | --- | --- |
| vinyl | C=CCC#CC[N+](=O)[O-] | C=C[CH]C#CC[N+](=O)[O-] + [H] | 331 |
| phenyl | O=[N+]([O-])CC#CCc1ccccc1 | O=[N+]([O-])CC#C[CH]c1ccccc1 + [H] | 333 |
| dimethylamino | CN(C)CC#CC[N+](=O)[O-] | CN(C)[CH]C#CC[N+](=O)[O-] + [H] | 336 |
| amino | NCC#CC[N+](=O)[O-] | N[CH]C#CC[N+](=O)[O-] + [H] | 337 |
| ethynyl | C#CCC#CC[N+](=O)[O-] | C#C[CH]C#CC[N+](=O)[O-] + [H] | 339 |
| methylthio | CSCC#CC[N+](=O)[O-] | CS[CH]C#CC[N+](=O)[O-] + [H] | 344 |
| acetamido | CC(=O)NCC#CC[N+](=O)[O-] | CC(=O)N[CH]C#CC[N+](=O)[O-] + [H] | 344 |
| mercapto | O=[N+]([O-])CC#CCS | O=[N+]([O-])CC#C[CH]S + [H] | 348 |
| hydroxy | O=[N+]([O-])CC#CCO | O=[N+]([O-])CC#C[CH]O + [H] | 348 |
| methoxy | COCC#CC[N+](=O)[O-] | CO[CH]C#CC[N+](=O)[O-] + [H] | 350 |
| acetoxy | CC(=O)OCC#CC[N+](=O)[O-] | CC(=O)O[CH]C#CC[N+](=O)[O-] + [H] | 365 |
| carbamoyl | NC(=O)CC#CC[N+](=O)[O-] | NC(=O)[CH]C#CC[N+](=O)[O-] + [H] | 366 |
| nitro | O=[N+]([O-])CC#CC[N+](=O)[O-] | O=[N+]([O-])[CH]C#CC[N+](=O)[O-] + [H] | 370 |
| methyl | CCC#CC[N+](=O)[O-] | C[CH]C#CC[N+](=O)[O-] + [H] | 371 |
| fluoro | O=[N+]([O-])CC#CCF | O=[N+]([O-])CC#C[CH]F + [H] | 372 |
| benzyl | O=[N+]([O-])CC#CCCc1ccccc1 | O=[N+]([O-])CC#C[CH]Cc1ccccc1 + [H] | 375 |
| tert-butyl | CC(C)(C)CC#CC[N+](=O)[O-] | CC(C)(C)[CH]C#CC[N+](=O)[O-] + [H] | 379 |
| aminomethyl | NCCC#CC[N+](=O)[O-] | NC[CH]C#CC[N+](=O)[O-] + [H] | 380 |
| hydroxymethyl | O=[N+]([O-])CC#CCCO | O=[N+]([O-])CC#C[CH]CO + [H] | 381 |
| methylsulfonyl | CS(=O)(=O)CC#CC[N+](=O)[O-] | CS(=O)(=O)[CH]C#CC[N+](=O)[O-] + [H] | 385 |

| substituent | molecule | product | bond dissociation enthalpy (kJ/mol) |
| --- | --- | --- | --- |
| diazomethyl | CC(C=[N+]=[N-])CC1CC1 | C[CH]C=[N+]=[N-] + [CH2]C1CC1 | 251 |
| phenyl | CC(CC1CC1)c1ccccc1 | C[CH]c1ccccc1 + [CH2]C1CC1 | 310 |
| ethynyl | C#CC(C)CC1CC1 | C#C[CH]C + [CH2]C1CC1 | 314 |
| formyl | CC(C=O)CC1CC1 | C[CH]C=O + [CH2]C1CC1 | 317 |
| dimethylamino | CC(CC1CC1)N(C)C | C[CH]N(C)C + [CH2]C1CC1 | 324 |
| cyano | CC(C#N)CC1CC1 | C[CH]C#N + [CH2]C1CC1 | 331 |
| methylthio | CSC(C)CC1CC1 | C[CH]SC + [CH2]C1CC1 | 331 |
| carboxy | CC(CC1CC1)C(=O)O | C[CH]C(=O)O + [CH2]C1CC1 | 332 |
| methoxycarbonyl | COC(=O)C(C)CC1CC1 | C[CH]C(=O)OC + [CH2]C1CC1 | 335 |
| acetamido | CC(=O)NC(C)CC1CC1 | C[CH]NC(C)=O + [CH2]C1CC1 | 338 |
| tert-butyl | CC(CC1CC1)C(C)(C)C | C[CH]C(C)(C)C + [CH2]C1CC1 | 347 |
| cyclopropyl | CC(CC1CC1)C1CC1 | C[CH]C1CC1 + [CH2]C1CC1 | 350 |
| ethyl | CCC(C)CC1CC1 | C[CH]CC + [CH2]C1CC1 | 352 |
| hydroxy | CC(O)CC1CC1 | C[CH]O + [CH2]C1CC1 | 353 |
| aminomethyl | CC(CN)CC1CC1 | C[CH]CN + [CH2]C1CC1 | 357 |
| hydroxymethyl | CC(CO)CC1CC1 | C[CH]CO + [CH2]C1CC1 | 357 |
| H | CCCC1CC1 | [CH2]C + [CH2]C1CC1 | 359 |
| benzyl | CC(Cc1ccccc1)CC1CC1 | C[CH]Cc1ccccc1 + [CH2]C1CC1 | 359 |
| trifluoromethyl | CC(CC1CC1)C(F)(F)F | C[CH]C(F)(F)F + [CH2]C1CC1 | 366 |
| phosphonooxy | CC(CC1CC1)OP(=O)(O)O | C[CH]OP(=O)(O)O + [CH2]C1CC1 | 366 |

| substituent | molecule | product | bond dissociation enthalpy (kJ/mol) |
| --- | --- | --- | --- |
| carbamoyl | NC(=O)c1ccc(F)cc1 | NC(=O)c1[c]cc(F)cc1 + [H] | 465 |
| trimethylsilyl | C[Si](C)(C)c1ccc(F)cc1 | C[Si](C)(C)c1[c]cc(F)cc1 + [H] | 465 |
| acetyl | CC(=O)c1ccc(F)cc1 | CC(=O)c1[c]cc(F)cc1 + [H] | 469 |
| isopropyl | CC(C)c1ccc(F)cc1 | CC(C)c1[c]cc(F)cc1 + [H] | 470 |
| cyclobutyl | (4-fluorophenyl)cyclobutane, Fc1ccc(C2CCC2)cc1 | Fc1c[c]c(C2CCC2)cc1 + [H] | 470 |
| cyclopropyl | (4-fluorophenyl)cyclopropane, Fc1ccc(C2CC2)cc1 | Fc1c[c]c(C2CC2)cc1 + [H] | 470 |
| 2-thienyl | 2-(4-fluorophenyl)thiophene, Fc1ccc(-c2cccs2)cc1 | Fc1c[c]c(-c2cccs2)cc1 + [H] | 473 |
| propargyl | C#CCc1ccc(F)cc1 | C#CCc1[c]cc(F)cc1 + [H] | 474 |
| acetamido | CC(=O)Nc1ccc(F)cc1 | CC(=O)Nc1[c]cc(F)cc1 + [H] | 474 |
| cyanomethyl | N#CCc1ccc(F)cc1 | N#CCc1[c]cc(F)cc1 + [H] | 474 |
| diazomethyl | [N-]=[N+]=Cc1ccc(F)cc1 | [N-]=[N+]=Cc1[c]cc(F)cc1 + [H] | 475 |
| methoxycarbonyl | COC(=O)c1ccc(F)cc1 | COC(=O)c1[c]cc(F)cc1 + [H] | 477 |
| bromo | Fc1ccc(Br)cc1 | Fc1c[c]c(Br)cc1 + [H] | 478 |
| hydroperoxy | OOc1ccc(F)cc1 | OOc1[c]cc(F)cc1 + [H] | 480 |
| phosphono | O=P(O)(O)c1ccc(F)cc1 | O=P(O)(O)c1[c]cc(F)cc1 + [H] | 480 |
| nitroamino | O=[N+]([O-])Nc1ccc(F)cc1 | O=[N+]([O-])Nc1[c]cc(F)cc1 + [H] | 480 |
| dimethoxyphosphoryloxy | COP(=O)(OC)Oc1ccc(F)cc1 | COP(=O)(OC)Oc1[c]cc(F)cc1 + [H] | 485 |
| nitro | O=[N+]([O-])c1ccc(F)cc1 | O=[N+]([O-])c1[c]cc(F)cc1 + [H] | 485 |